# Calculated bonds broken and formed (isolated molecules, 298.15 K, bond dissociation enthalpies in kJ/mol, ±1.8 kJ/mol)

C#CCOCO + Cl -> OCOCCl + C#C: ΔH 26.8 kJ/mol
  broken: C-C in C#CCOCO 503.1, Cl-H in Cl 431.1
  formed: C-Cl in OCOCCl 350.2, C-H in C#C 557.2